**Conformers, computed (gas phase, atoms numbered as in the SMILES, hydrogens last, ±0.004 eV)**

**CC/C=C(\O)CCO**

conformer: shape, energy above the lowest (eV)
1: C1-C2-C3-C4 -117°; C3-C4-O5-H15 166°; C3-C4-C6-C7 -124°; C4-C6-C7-O8 -68°; C6-C7-O8-H20 170°; hydrogen bond O5-H···O8 1.91 Å, 0.000
2: C1-C2-C3-C4 -113°; C3-C4-O5-H15 -165°; C3-C4-C6-C7 124°; C4-C6-C7-O8 68°; C6-C7-O8-H20 -171°; hydrogen bond O5-H···O8 1.91 Å, 0.001
3: C1-C2-C3-C4 -113°; C3-C4-O5-H15 0°; C3-C4-C6-C7 -104°; C4-C6-C7-O8 64°; C6-C7-O8-H20 -47°, 0.041
4: C1-C2-C3-C4 103°; C3-C4-O5-H15 -1°; C3-C4-C6-C7 -104°; C4-C6-C7-O8 64°; C6-C7-O8-H20 -48°, 0.042
5: C1-C2-C3-C4 -110°; C3-C4-O5-H15 1°; C3-C4-C6-C7 -120°; C4-C6-C7-O8 -73°; C6-C7-O8-H20 50°, 0.045

**CC(C)(C)[C@H]1CC[C@H](N)[C@H]([N+](=O)[O-])C1**

1: C1-C2-C5-C6 -66°; C7-C8-N9-H30 -52°; C8-C10-N11-O12 -11°; C2 on C5 equatorial; N9 on C8 equatorial; N11 on C10 axial; hydrogen bond N9-H···O12 2.28 Å, 0.000
2: C1-C2-C5-C6 174°; C7-C8-N9-H30 55°; C8-C10-N11-O12 -71°; C2 on C5 equatorial; N9 on C8 equatorial; N11 on C10 axial, 0.076
3: C1-C2-C5-C6 -54°; C7-C8-N9-H30 63°; C8-C10-N11-O12 -54°; hydrogen bond N9-H···O12 2.21 Å, 0.206

**CC(C)(C)[C@H]1CC[C@H](N)[C@@H]([N+](=O)[O-])C1**

1: C1-C2-C5-C6 -60°; C7-C8-N9-H30 48°; C8-C10-N11-O12 -158°; C2 on C5 equatorial; N9 on C8 equatorial; N11 on C10 equatorial, 0.000
2: C1-C2-C5-C6 -54°; C7-C8-N9-H30 -175°; C8-C10-N11-O12 -72°, 0.234
3: C1-C2-C5-C6 50°; C7-C8-N9-H30 171°; C8-C10-N11-O12 58°, 0.281
4: C1-C2-C5-C6 51°; C7-C8-N9-H30 171°; C8-C10-N11-O12 -106°, 0.283

**CC(C)(C)[C@H]1CC[C@@H](N)[C@H]([N+](=O)[O-])C1**

1: C1-C2-C5-C6 176°; C7-C8-N9-H30 -52°; C8-C10-N11-O12 -1°; C2 on C5 equatorial; N9 on C8 axial; N11 on C10 axial, 0.000
2: C1-C2-C5-C6 60°; C7-C8-N9-H30 61°; C8-C10-N11-O12 -65°; C2 on C5 equatorial; N9 on C8 axial; N11 on C10 axial, 0.073
3: C1-C2-C5-C6 68°; C7-C8-N9-H30 67°; C8-C10-N11-O12 123°, 0.101
4: C1-C2-C5-C6 -66°; C7-C8-N9-H30 -70°; C8-C10-N11-O12 126°; C2 on C5 axial; N9 on C8 equatorial; N11 on C10 equatorial, 0.133
5: C1-C2-C5-C6 50°; C7-C8-N9-H30 -69°; C8-C10-N11-O12 -45°, 0.141

**CC(C)(C)[C@H]1CC[C@@H](N)[C@@H]([N+](=O)[O-])C1**

1: C1-C2-C5-C6 57°; C7-C8-N9-H30 176°; C8-C10-N11-O12 -80°; C2 on C5 equatorial; N9 on C8 axial; N11 on C10 equatorial, 0.000
2: C1-C2-C5-C6 57°; C7-C8-N9-H30 -78°; C8-C10-N11-O12 -60°; C2 on C5 equatorial; N9 on C8 axial; N11 on C10 equatorial, 0.042
3: C1-C2-C5-C6 -72°; C7-C8-N9-H30 178°; C8-C10-N11-O12 -106°, 0.192
4: C1-C2-C5-C6 -175°; C7-C8-N9-H30 -41°; C8-C10-N11-O12 128°, 0.206
5: C1-C2-C5-C6 68°; C7-C8-N9-H30 -65°; C8-C10-N11-O12 -12°; hydrogen bond N9-H···O12 2.27 Å, 0.219

**O=C[C@H]1CC[C@](O)(B(O)O)OC1**

1: O1-C2-C3-C4 -7°; C5-C6-O7-H19 34°; C5-C6-B8-O9 -88°; C6-B8-O9-H20 -9°; C6-B8-O10-H21 9°; C2 on C3 equatorial; O7 on C6 axial; B8 on C6 equatorial; hydrogen bond O9-H···O11 2.28 Å, 0.000
2: O1-C2-C3-C4 -126°; C5-C6-O7-H19 -166°; C5-C6-B8-O9 151°; C6-B8-O9-H20 177°; C6-B8-O10-H21 -177°; C2 on C3 equatorial; O7 on C6 axial; B8 on C6 equatorial; hydrogen bond O7-H···O9 2.29 Å, 0.078
3: O1-C2-C3-C4 0°; C5-C6-O7-H19 -163°; C5-C6-B8-O9 -33°; C6-B8-O9-H20 -177°; C6-B8-O10-H21 177°; C2 on C3 equatorial; O7 on C6 axial; B8 on C6 equatorial; hydrogen bond O7-H···O10 2.26 Å, 0.097
4: O1-C2-C3-C4 135°; C5-C6-O7-H19 180°; C5-C6-B8-O9 -101°; C6-B8-O9-H20 -6°; C6-B8-O10-H21 4°; hydrogen bond O9-H···O11 2.20 Å, 0.109